**Conformers (computed, isolated molecules, atoms numbered as in the SMILES, hydrogens last, machine-learned potential, ±0.4 kJ/mol)**

O=C(C[C@]1(C#C[C@H]2CCCCNC2)CC[C@H]([N+](=O)[O-])C1)C1CC1:

conformer: shape | ΔE (kJ/mol)
- 1: O1-C2-C3-C4 -81°; C2-C3-C4-C5 -58°; C15-C16-N17-O18 130°; O1-C2-C21-C22 -34° | 0.0
- 2: O1-C2-C3-C4 -13°; C2-C3-C4-C5 -61°; C15-C16-N17-O18 125°; O1-C2-C21-C22 -28° | 0.9
- 3: O1-C2-C3-C4 7°; C2-C3-C4-C5 61°; C15-C16-N17-O18 -55°; O1-C2-C21-C22 -36° | 1.4
- 4: O1-C2-C3-C4 -77°; C2-C3-C4-C5 -56°; C15-C16-N17-O18 -52°; O1-C2-C21-C22 35° | 2.6
- 5: O1-C2-C3-C4 -2°; C2-C3-C4-C5 177°; C15-C16-N17-O18 109°; O1-C2-C21-C22 -31° | 7.1

O=C(C[C@]1(C#C[C@@H]2CCCCNC2)CC[C@H]([N+](=O)[O-])C1)C1CC1:

- 1: O1-C2-C3-C4 101°; C2-C3-C4-C5 -53°; C15-C16-N17-O18 -51°; O1-C2-C21-C22 -44° | 0.0
- 2: O1-C2-C3-C4 89°; C2-C3-C4-C5 62°; C15-C16-N17-O18 -52°; O1-C2-C21-C22 -23° | 0.5
- 3: O1-C2-C3-C4 -8°; C2-C3-C4-C5 -63°; C15-C16-N17-O18 128°; O1-C2-C21-C22 34° | 2.8
- 4: O1-C2-C3-C4 -85°; C2-C3-C4-C5 -63°; C15-C16-N17-O18 -51°; O1-C2-C21-C22 -40° | 6.8
- 5: O1-C2-C3-C4 -3°; C2-C3-C4-C5 178°; C15-C16-N17-O18 118°; O1-C2-C21-C22 -32° | 8.2

O=C(C[C@]1(C#C[C@@H]2CCCCNC2)CC[C@@H]([N+](=O)[O-])C1)C1CC1:

- 1: O1-C2-C3-C4 11°; C2-C3-C4-C5 61°; C15-C16-N17-O18 155°; O1-C2-C21-C22 27° | 0.0
- 2: O1-C2-C3-C4 -10°; C2-C3-C4-C5 -62°; C15-C16-N17-O18 -27°; O1-C2-C21-C22 -31° | 1.3
- 3: O1-C2-C3-C4 -92°; C2-C3-C4-C5 -64°; C15-C16-N17-O18 -23°; O1-C2-C21-C22 -31° | 2.0
- 4: O1-C2-C3-C4 11°; C2-C3-C4-C5 62°; C15-C16-N17-O18 157°; O1-C2-C21-C22 27° | 2.6
- 5: O1-C2-C3-C4 113°; C2-C3-C4-C5 -47°; C15-C16-N17-O18 59°; O1-C2-C21-C22 17° | 10.2

O=C(C[C@]1(CCO)CCCO1)[C@H]1CC[C@@H]2CCC[C@@H]2C1:

- 1: O1-C2-C3-C4 -55°; C2-C3-C4-C5 -159°; C3-C4-C5-C6 70°; C4-C5-C6-O7 70°; C5-C6-O7-H27 -46°; hydrogen bond O7-H···O11 1.91 Å | 0.0
- 2: O1-C2-C3-C4 -89°; C2-C3-C4-C5 174°; C3-C4-C5-C6 167°; C4-C5-C6-O7 178°; C5-C6-O7-H27 63°; C2 on C12 equatorial; C16 on C15 equatorial; C18 on C19 axial | 3.7
- 3: O1-C2-C3-C4 -83°; C2-C3-C4-C5 -162°; C3-C4-C5-C6 -48°; C4-C5-C6-O7 -62°; C5-C6-O7-H27 -70°; C2 on C12 equatorial; C16 on C15 equatorial; C18 on C19 axial | 5.8
- 4: O1-C2-C3-C4 -56°; C2-C3-C4-C5 -172°; C3-C4-C5-C6 -62°; C4-C5-C6-O7 -177°; C5-C6-O7-H27 60°; C2 on C12 equatorial; C16 on C15 equatorial; C18 on C19 axial | 8.5
- 5: O1-C2-C3-C4 -91°; C2-C3-C4-C5 54°; C3-C4-C5-C6 55°; C4-C5-C6-O7 170°; C5-C6-O7-H27 172°; C2 on C12 equatorial; C16 on C15 equatorial; C18 on C19 axial | 12.4

O=C(C[C@]1(CCO)CCCO1)[C@@H]1CC[C@H]2CCC[C@H]2C1:

- 1: O1-C2-C3-C4 8°; C2-C3-C4-C5 60°; C3-C4-C5-C6 58°; C4-C5-C6-O7 -76°; C5-C6-O7-H27 -176°; C2 on C12 equatorial; C16 on C15 equatorial; C18 on C19 axial | 0.0
- 2: O1-C2-C3-C4 13°; C2-C3-C4-C5 66°; C3-C4-C5-C6 174°; C4-C5-C6-O7 73°; C5-C6-O7-H27 62°; C2 on C12 equatorial; C16 on C15 equatorial; C18 on C19 axial | 5.4
- 3: O1-C2-C3-C4 19°; C2-C3-C4-C5 71°; C3-C4-C5-C6 -60°; C4-C5-C6-O7 -59°; C5-C6-O7-H27 80°; hydrogen bond O7-H···O1 1.96 Å | 6.3
- 4: O1-C2-C3-C4 -56°; C2-C3-C4-C5 -175°; C3-C4-C5-C6 58°; C4-C5-C6-O7 167°; C5-C6-O7-H27 63°; C2 on C12 equatorial; C16 on C15 equatorial; C18 on C19 axial | 7.6
- 5: O1-C2-C3-C4 -65°; C2-C3-C4-C5 65°; C3-C4-C5-C6 57°; C4-C5-C6-O7 65°; C5-C6-O7-H27 -36°; hydrogen bond O7-H···O11 1.94 Å | 11.0

O=C(C[C@]1(CCO)CNc2cnccc2C1)[C@H]1CCCNC1:

- 1: O1-C2-C3-C4 -68°; C2-C3-C4-C5 -58°; C3-C4-C5-C6 -76°; C4-C5-C6-O7 61°; C5-C6-O7-H29 172°; C2 on C17 equatorial | 0.0
- 2: O1-C2-C3-C4 15°; C2-C3-C4-C5 176°; C3-C4-C5-C6 -78°; C4-C5-C6-O7 63°; C5-C6-O7-H29 74°; C2 on C17 equatorial | 9.0
- 3: O1-C2-C3-C4 59°; C2-C3-C4-C5 -56°; C3-C4-C5-C6 107°; C4-C5-C6-O7 -60°; C5-C6-O7-H29 -45°; C2 on C17 axial; hydrogen bond O7-H···O1 1.96 Å | 10.4
- 4: O1-C2-C3-C4 96°; C2-C3-C4-C5 -147°; C3-C4-C5-C6 72°; C4-C5-C6-O7 74°; C5-C6-O7-H29 52°; C2 on C17 equatorial | 19.4
- 5: O1-C2-C3-C4 12°; C2-C3-C4-C5 175°; C3-C4-C5-C6 163°; C4-C5-C6-O7 -172°; C5-C6-O7-H29 -71°; C2 on C17 equatorial | 20.1